Heats of reaction, calculated (gas phase, 298.15 K, ±0.02 to 0.05 eV):

reaction	heat of reaction (eV)
C=COC(C=CN)S(C)(=O)=O + hydrogen bromide, Br → CC(Br)OC(C=CN)S(C)(=O)=O	-0.888
N#CC1CC(C(N)=O)CCC1CO + chlorine, ClCl → N#CC1CC(C(N)=O)C(Cl)CC1CO + hydrogen chloride, Cl	-1.315
CC(=O)OCNS(=O)(=O)CC=O + hydrogen peroxide, OO → CC(=O)OCNS(=O)(=O)CC(=O)O + water, O	-3.834
O=C(O)NOc1ccccc1 + nitric acid, O[N+](=O)[O-] → O=C(O)NOc1ccccc1[N+](=O)[O-] + water, O	-1.128
COC(=O)C1CCCC1C(=O)N=[N+]=[N-] + hydrogen, [H][H] → COC(=O)C1CCCC1C(N)=O + nitrogen, N#N	-3.700
C#CCNCC + chlorine, ClCl → C#CCNC(C)Cl + hydrogen chloride, Cl	-1.552
O=S(=O)(NCO)c1cccc(F)c1 + nitric acid, O[N+](=O)[O-] → O=[N+]([O-])c1ccc(S(=O)(=O)NCO)cc1F + water, O	-0.913
COCc1cccc(NC2SC2S(=O)(=O)c2nnco2)c1 + chlorine, ClCl → COC(Cl)c1cccc(NC2SC2S(=O)(=O)c2nnco2)c1 + hydrogen chloride, Cl	-1.363